Computed heats of reaction (gas phase, 298.15 K, ±2 to 5 kJ/mol):

reaction: type; heat of reaction (kJ/mol); ΔG (kJ/mol); log10 K
C=C(N)c1cc(C(C)[N+](=O)[O-])cc(Cl)c1OC + chlorine (ClCl) = C=C(N)c1c(Cl)c(C(C)[N+](=O)[O-])cc(Cl)c1OC + hydrogen chloride (Cl): chlorination of the aromatic ring; -104.2; -101.8; 17.8
C=C(N)c1cc(C(C)[N+](=O)[O-])cc(Cl)c1OC + chlorine (ClCl) = C=C(N)c1cc(C(C)[N+](=O)[O-])cc(Cl)c1OCCl + hydrogen chloride (Cl): chlorination of a saturated carbon; -123.7; -118.6; 20.8
C=C(N)c1cc(C(C)[N+](=O)[O-])cc(Cl)c1OC + hydrogen bromide (Br) = COc1c(Cl)cc(C(C)[N+](=O)[O-])cc1C(C)(N)Br: addition of hydrogen bromide to the C=C bond; -64.7; -17.2; 3.0
C=C(N)c1cc(C(C)[N+](=O)[O-])cc(Cl)c1OC + chlorine (ClCl) = C=C(N)c1cc(C(C)[N+](=O)[O-])c(Cl)c(Cl)c1OC + hydrogen chloride (Cl): chlorination of the aromatic ring; -106.9; -103.0; 18.0
C=C(N)c1ccc(OC)c(N(C)C)c1 + chlorine (ClCl) = C=C(N)c1ccc(OC)c(N(C)C)c1Cl + hydrogen chloride (Cl): chlorination of the aromatic ring; -99.7; -100.9; 17.7
C=C(N)c1ccc(OC)c(N(C)C)c1 + chlorine (ClCl) = C=C(N)c1ccc(OCCl)c(N(C)C)c1 + hydrogen chloride (Cl): chlorination of a saturated carbon; -131.1; -128.7; 22.6
C=C(N)c1ccc(OC)c(N(C)C)c1 + hydrogen chloride (Cl) = COc1ccc(C(C)(N)Cl)cc1N(C)C: addition of hydrogen chloride to the C=C bond; -55.1; -10.4; 1.8
C=C(N)c1ccc(OC)c(N(C)C)c1 + water (O) = COc1ccc(C(C)(N)O)cc1N(C)C: addition of water to the C=C bond; -40.6; 5.5; -1.0
C=C(NC(C)=O)OC(=O)c1ncsc1C(N)=O + hydrogen chloride (Cl) = CC(=O)NC(C)(Cl)OC(=O)c1ncsc1C(N)=O: addition of hydrogen chloride to the C=C bond; -66.3; -18.6; 3.3
C=C(NC(C)=O)OC(=O)c1ncsc1C(N)=O + hydrogen ([H][H]) = CC(=O)NC(C)OC(=O)c1ncsc1C(N)=O: hydrogenation of the C=C bond; -146.5; -110.1; 19.3
C=C(NC(C)=O)OC(=O)c1ncsc1C(N)=O + water (O) = CC(=O)NC(CO)OC(=O)c1ncsc1C(N)=O: addition of water to the C=C bond; -53.4; -2.9; 0.5
C=C(NC(C)=O)OC(=O)c1ncsc1C(N)=O + nitric acid (O[N+](=O)[O-]) = C=C(NC(C)=O)OC(=O)c1nc([N+](=O)[O-])sc1C(N)=O + water (O): nitration of the aromatic ring with nitric acid; -91.5; -85.8; 15.0
C=C(NC(C)=O)n1cnnn1 + methane (C) = C=C(NC=O)n1cnnn1 + ethane (CC): exchange of groups with methane; 39.4; 38.9; -6.8
C=C(NC(C)=O)n1cnnn1 + hydrogen chloride (Cl) = CC(=O)NC(C)(Cl)n1cnnn1: addition of hydrogen chloride to the C=C bond; -46.3; -0.2; 0.0
C=C(NC(C)=O)n1cnnn1 + chlorine (ClCl) = C=C(NC(=O)CCl)n1cnnn1 + hydrogen chloride (Cl): chlorination of a saturated carbon; -106.8; -101.9; 17.9
C=C(NC(C)=O)n1cnnn1 + chlorine (ClCl) = C=C(NC(C)=O)n1nnnc1Cl + hydrogen chloride (Cl): chlorination of the aromatic ring; -91.0; -87.3; 15.3
C=C(NN)N1CC1 + water (O) = CC(O)(NN)N1CC1: addition of water to the C=C bond; -71.0; -21.2; 3.7
C=C(NN)N1CC1 + hydrogen bromide (Br) = NNC(CBr)N1CC1: addition of hydrogen bromide to the C=C bond; -47.0; -2.4; 0.4
C=C(NN)N1CC1 + hydrogen chloride (Cl) = NNC(CCl)N1CC1: addition of hydrogen chloride to the C=C bond; -37.2; 7.1; -1.3
C=C(NN)N1CC1 + hydrogen bromide (Br) = CC(Br)(NN)N1CC1: addition of hydrogen bromide to the C=C bond; -93.1; -48.2; 8.4
C=C(NO)C1CSCO1 + water (O) = CC(O)(NO)C1CSCO1: addition of water to the C=C bond; -67.6; -17.4; 3.1
C=C(NO)C1CSCO1 + hydrogen chloride (Cl) = ONC(CCl)C1CSCO1: addition of hydrogen chloride to the C=C bond; -51.0; -6.2; 1.1
C=C(NO)C1CSCO1 + hydrogen peroxide (OO) = C=C(NO)C1CS(=O)CO1 + water (O): oxidation of the sulfur atom with hydrogen peroxide; -213.0; -207.1; 36.3
C=C(NO)C1CSCO1 + hydrogen bromide (Br) = ONC(CBr)C1CSCO1: addition of hydrogen bromide to the C=C bond; -60.2; -14.7; 2.6
C=C(OC(=O)c1cnccn1)c1cccc2c1C(CC)C2 + nitric acid (O[N+](=O)[O-]) = C=C(OC(=O)c1cnccn1)c1ccc([N+](=O)[O-])c2c1C(CC)C2 + water (O): nitration of the aromatic ring with nitric acid; -123.7; -117.9; 20.6
C=C(OC(=O)c1cnccn1)c1cccc2c1C(CC)C2 + hydrogen chloride (Cl) = CCC1Cc2cccc(C(C)(Cl)OC(=O)c3cnccn3)c21: addition of hydrogen chloride to the C=C bond; -56.7; -9.2; 1.6
C=C(OC(=O)c1cnccn1)c1cccc2c1C(CC)C2 + hydrogen bromide (Br) = CCC1Cc2cccc(C(CBr)OC(=O)c3cnccn3)c21: addition of hydrogen bromide to the C=C bond; -62.7; -16.6; 2.9
C=C(OC(=O)c1cnccn1)c1cccc2c1C(CC)C2 + hydrogen bromide (Br) = CCC1Cc2cccc(C(C)(Br)OC(=O)c3cnccn3)c21: addition of hydrogen bromide to the C=C bond; -54.7; -7.8; 1.4
C=C(OC(F)(F)F)C1CCC(C(=O)O)CCSC1 + 1,3-butadiene (C=CC=C) = O=C(O)C1CCSCC(C2(OC(F)(F)F)CC=CCC2)CC1: Diels-Alder reaction with 1,3-butadiene; -150.4; -84.9; 14.9
C=C(OC(F)(F)F)C1CCC(C(=O)O)CCSC1 + methylamine (CN) = C=C(OC(F)(F)F)C1CCC(C(=O)NC)CCSC1 + water (O): condensation of the acid with methylamine; -27.6; -24.6; 4.3
C=C(OC(F)(F)F)C1CCC(C(=O)O)CCSC1 + methane (C) = C=COC(F)(F)F + CC1CCC(C(=O)O)CCSC1: exchange of groups with methane; 24.4; 9.7; -1.7
C=C(OC(F)(F)F)C1CCC(C(=O)O)CCSC1 = C=C(OC(F)(F)F)C1CCCCCSC1 + carbon dioxide (O=C=O): loss of carbon dioxide; -26.1; -71.0; 12.4
C=C(OC)C1(F)CCO1 + hydrogen bromide (Br) = COC(C)(Br)C1(F)CCO1: addition of hydrogen bromide to the C=C bond; -78.6; -31.0; 5.4
C=C(OC)C1(F)CCO1 + hydrogen ([H][H]) = COC(C)C1(F)CCO1: hydrogenation of the C=C bond; -120.6; -84.8; 14.9
C=C(OC)C1(F)CCO1 + hydrogen chloride (Cl) = COC(C)(Cl)C1(F)CCO1: addition of hydrogen chloride to the C=C bond; -72.2; -24.8; 4.4
C=C(OC)C1(F)CCO1 + water (O) = COC(C)(O)C1(F)CCO1: addition of water to the C=C bond; -77.6; -27.5; 4.8
C=C(OC)N1CNC(C(=O)NC2CCO2)C1(N)NO + hydrogen bromide (Br) = COC(C)(Br)N1CNC(C(=O)NC2CCO2)C1(N)NO: addition of hydrogen bromide to the C=C bond; -62.4; -18.4; 3.2
C=C(OC)N1CNC(C(=O)NC2CCO2)C1(N)NO + chlorine (ClCl) = C=C(OC)N1CNC(C(=O)NC2(Cl)CCO2)C1(N)NO + hydrogen chloride (Cl): chlorination of a saturated carbon; -118.8; -117.0; 20.5
C=C(OC)N1CNC(C(=O)NC2CCO2)C1(N)NO + water (O) = COC(C)(O)N1CNC(C(=O)NC2CCO2)C1(N)NO: addition of water to the C=C bond; -57.9; -8.9; 1.6
C=C(OC)N1CNC(C(=O)NC2CCO2)C1(N)NO + 1,3-butadiene (C=CC=C) = COC1(N2CNC(C(=O)NC3CCO3)C2(N)NO)CC=CCC1: Diels-Alder reaction with 1,3-butadiene; -113.6; -48.9; 8.6